Conformers (calculated, isolated molecules, atoms numbered as in the SMILES, hydrogens last, ±0.004 eV):

**CC/C=C/C=C\CC#N**

| conformer | shape | ΔE (eV) |
| --- | --- | --- |
| 1 | C1-C2-C3-C4 118°; C3-C4-C5-C6 -180°; C5-C6-C7-C8 -119° | 0.000 |
| 2 | C1-C2-C3-C4 -118°; C3-C4-C5-C6 -179°; C5-C6-C7-C8 -119° | 0.001 |
| 3 | C1-C2-C3-C4 0°; C3-C4-C5-C6 180°; C5-C6-C7-C8 119° | 0.001 |
| 4 | C1-C2-C3-C4 -122°; C3-C4-C5-C6 -45°; C5-C6-C7-C8 100° | 0.078 |
| 5 | C1-C2-C3-C4 -116°; C3-C4-C5-C6 44°; C5-C6-C7-C8 -100° | 0.082 |

**CC/C=C\C=C/CC#N**

| conformer | shape | ΔE (eV) |
| --- | --- | --- |
| 1 | C1-C2-C3-C4 -115°; C3-C4-C5-C6 -180°; C5-C6-C7-C8 -120° | 0.000 |
| 2 | C1-C2-C3-C4 -116°; C3-C4-C5-C6 179°; C5-C6-C7-C8 125° | 0.000 |
| 3 | C1-C2-C3-C4 110°; C3-C4-C5-C6 177°; C5-C6-C7-C8 116° | 0.002 |
| 4 | C1-C2-C3-C4 -129°; C3-C4-C5-C6 -56°; C5-C6-C7-C8 119° | 0.042 |
| 5 | C1-C2-C3-C4 -126°; C3-C4-C5-C6 60°; C5-C6-C7-C8 -117° | 0.046 |

**CC/C=C/C=C/CO**

| conformer | shape | ΔE (eV) |
| --- | --- | --- |
| 1 | C1-C2-C3-C4 118°; C3-C4-C5-C6 179°; C5-C6-C7-O8 -119°; C6-C7-O8-H20 54° | 0.000 |
| 2 | C1-C2-C3-C4 118°; C3-C4-C5-C6 -180°; C5-C6-C7-O8 120°; C6-C7-O8-H20 -54° | 0.000 |
| 3 | C1-C2-C3-C4 0°; C3-C4-C5-C6 180°; C5-C6-C7-O8 -120°; C6-C7-O8-H20 54° | 0.005 |
| 4 | C1-C2-C3-C4 0°; C3-C4-C5-C6 179°; C5-C6-C7-O8 -7°; C6-C7-O8-H20 -60° | 0.032 |
| 5 | C1-C2-C3-C4 118°; C3-C4-C5-C6 180°; C5-C6-C7-O8 -1°; C6-C7-O8-H20 180° | 0.048 |

**CC/C=C/C=C\CO**

| conformer | shape | ΔE (eV) |
| --- | --- | --- |
| 1 | C1-C2-C3-C4 119°; C3-C4-C5-C6 179°; C5-C6-C7-O8 119°; C6-C7-O8-H20 -54° | 0.000 |
| 2 | C1-C2-C3-C4 1°; C3-C4-C5-C6 -180°; C5-C6-C7-O8 119°; C6-C7-O8-H20 -54° | 0.003 |
| 3 | C1-C2-C3-C4 0°; C3-C4-C5-C6 -179°; C5-C6-C7-O8 -62°; C6-C7-O8-H20 -43° | 0.043 |
| 4 | C1-C2-C3-C4 120°; C3-C4-C5-C6 179°; C5-C6-C7-O8 62°; C6-C7-O8-H20 41° | 0.044 |
| 5 | C1-C2-C3-C4 120°; C3-C4-C5-C6 179°; C5-C6-C7-O8 133°; C6-C7-O8-H20 173° | 0.052 |

**CC/C=C\C=C/CO**

| conformer | shape | ΔE (eV) |
| --- | --- | --- |
| 1 | C1-C2-C3-C4 112°; C3-C4-C5-C6 179°; C5-C6-C7-O8 118°; C6-C7-O8-H20 -55° | 0.000 |
| 2 | C1-C2-C3-C4 128°; C3-C4-C5-C6 51°; C5-C6-C7-O8 133°; C6-C7-O8-H20 -60° | 0.064 |
| 3 | C1-C2-C3-C4 -128°; C3-C4-C5-C6 55°; C5-C6-C7-O8 132°; C6-C7-O8-H20 -60° | 0.082 |
| 4 | C1-C2-C3-C4 -112°; C3-C4-C5-C6 179°; C5-C6-C7-O8 3°; C6-C7-O8-H20 179° | 0.110 |

**CC/C=C/C=C/F**

| conformer | shape | ΔE (eV) |
| --- | --- | --- |
| 1 | C1-C2-C3-C4 118°; C3-C4-C5-C6 180° | 0.000 |
| 2 | C1-C2-C3-C4 0°; C3-C4-C5-C6 -180° | 0.005 |
| 3 | C1-C2-C3-C4 120°; C3-C4-C5-C6 -41° | 0.117 |
| 4 | C1-C2-C3-C4 117°; C3-C4-C5-C6 40° | 0.118 |